# Bond strengths (computed, isolated molecules, 298.15 K, from a machine-learned potential, ±2 kJ/mol)

## CC(CC#N)C(C)(C)C

bond: radicals formed; bond dissociation enthalpy (kJ/mol)
C-C: [CH2]C(C)C(C)(C)C + [C]#N; 507
C-H: [CH2]C(CC#N)C(C)(C)C + [H]; 425
C-H: [CH2]C(C)(C)C(C)CC#N + [H]; 425
C-H: C[C](CC#N)C(C)(C)C + [H]; 407
C-H: CC([CH]C#N)C(C)(C)C + [H]; 385
C-C: [CH3] + CC(C)(C)[CH]CC#N; 369
C-C: C[C](C)C(C)CC#N + [CH3]; 359
C-C: C[CH]CC#N + C[C](C)C; 352
C-C: C[CH]C(C)(C)C + [CH2]C#N; 339

## CC(CC#N)C(N)=O

C-C: [CH2]C(C)C(N)=O + [C]#N; 510
N-H: CC(CC#N)C([NH])=O + [H]; 472
C-H: [CH2]C(CC#N)C(N)=O + [H]; 428
C-N: CC([C]=O)CC#N + [NH2]; 416
C-H: CC([CH]C#N)C(N)=O + [H]; 393
C-H: C[C](CC#N)C(N)=O + [H]; 389
C-C: C[CH]CC#N + N[C]=O; 363
C-C: [CH3] + N#CC[CH]C(N)=O; 358
C-C: C[CH]C(N)=O + [CH2]C#N; 320